# Torsional energies, calculated (isolated molecules, the rest relaxed at each angle, atoms numbered as in the SMILES, hydrogens last, ±0.4 kJ/mol)

## CC(C)C(=O)C=O

C2-C4-C6-O7 angle (degrees)  energy (kJ/mol)
-120                         23.0
-60                          10.7
0                            0.0
60                           10.7
120                          23.0
180                          20.5

## C#CC[C@@H]1CCC(=O)N1

C2-C3-C4-C5 angle (degrees)  energy (kJ/mol)
-120                         18.4
-60                          2.6
0                            22.6
60                           4.6
120                          20.9
180                          0.0

## O=[N+]([O-])c1ccc[nH]1

O1-N2-C4-C5 angle (degrees)  energy (kJ/mol)
-120                         28.3
-60                          28.4
0                            0.0
60                           28.4
120                          28.3
180                          0.0

## O=C1CC[C@@H]1[C@@H]1CO1

C4-C5-C6-C7 angle (degrees)  energy (kJ/mol)
-120                         8.7
-60                          16.3
0                            11.1
60                           3.8
120                          8.3
180                          4.6